Electron affinities of radicals (computed, gas phase, 298.15 K, ±2 kJ/mol)

radical	anion	electron affinity (kJ/mol)
CO[C](N)C(=O)OCS	CO[C-](N)C(=O)OCS	125.1
COC([NH])C(=O)OCS	COC([NH-])C(=O)OCS	180.8
COC(N)C(=O)OC[S]	COC(N)C(=O)OC[S-]	253.0